Tautomers (calculated, isolated molecules, 298.15 K, machine-learned potential, ±0.02 eV)

{"tautomer_a": "O=C(O)C=CC=C(O)CBr", "tautomer_b": "O=C(O)CC=CC(=O)CBr", "delta_h_a_to_b_ev": -0.117, "delta_g_a_to_b_ev": -0.137}
{"tautomer_a": "O=C(O)CC=CC(O)=CBr", "tautomer_b": "O=C(O)CC=CC(=O)CBr", "delta_h_a_to_b_ev": -0.248, "delta_g_a_to_b_ev": -0.262}
{"tautomer_a": "O=C(C=CC=C(O)O)CBr", "tautomer_b": "O=C(O)CC=CC(=O)CBr", "delta_h_a_to_b_ev": -0.743, "delta_g_a_to_b_ev": -0.758}
{"tautomer_a": "O=C(O)C=CCC(=O)CBr", "tautomer_b": "O=C(O)CC=CC(=O)CBr", "delta_h_a_to_b_ev": 0.008, "delta_g_a_to_b_ev": -0.017}
{"tautomer_a": "O=C(O)C=CCC(O)=CC1CC1", "tautomer_b": "O=C(O)CC=CC(=O)CC1CC1", "delta_h_a_to_b_ev": -0.356, "delta_g_a_to_b_ev": -0.323}
{"tautomer_a": "OC(O)=CC=CC(O)=CC1CC1", "tautomer_b": "O=C(O)CC=CC(=O)CC1CC1", "delta_h_a_to_b_ev": -1.119, "delta_g_a_to_b_ev": -1.072}
{"tautomer_a": "O=C(O)C=CC=C(O)CC1CC1", "tautomer_b": "O=C(O)CC=CC(=O)CC1CC1", "delta_h_a_to_b_ev": -0.152, "delta_g_a_to_b_ev": -0.117}
{"tautomer_a": "O=C(O)C=CCC(=O)CC1CC1", "tautomer_b": "O=C(O)CC=CC(=O)CC1CC1", "delta_h_a_to_b_ev": -0.041, "delta_g_a_to_b_ev": -0.004}
{"tautomer_a": "O=C(O)C=CC=C(O)CCl", "tautomer_b": "O=C(O)CC=CC(=O)CCl", "delta_h_a_to_b_ev": -0.110, "delta_g_a_to_b_ev": -0.130}
{"tautomer_a": "O=C(O)C=CCC(=O)CCl", "tautomer_b": "O=C(O)CC=CC(=O)CCl", "delta_h_a_to_b_ev": -0.009, "delta_g_a_to_b_ev": -0.001}
{"tautomer_a": "O=C(O)CC=CC(O)=CCl", "tautomer_b": "O=C(O)CC=CC(=O)CCl", "delta_h_a_to_b_ev": -0.193, "delta_g_a_to_b_ev": -0.211}
{"tautomer_a": "O=C(O)C=CCC(O)=CCl", "tautomer_b": "O=C(O)CC=CC(=O)CCl", "delta_h_a_to_b_ev": -0.254, "delta_g_a_to_b_ev": -0.271}
{"tautomer_a": "O=CC(O)C=CCC(=O)O", "tautomer_b": "O=C(O)CC=CC(=O)CO", "delta_h_a_to_b_ev": -0.243, "delta_g_a_to_b_ev": -0.229}
{"tautomer_a": "O=CC(O)CC=CC(=O)O", "tautomer_b": "O=C(O)CC=CC(=O)CO", "delta_h_a_to_b_ev": -0.180, "delta_g_a_to_b_ev": -0.189}
{"tautomer_a": "O=C(C=CC=C(O)O)CO", "tautomer_b": "O=C(O)CC=CC(=O)CO", "delta_h_a_to_b_ev": -0.746, "delta_g_a_to_b_ev": -0.736}
{"tautomer_a": "O=C(O)C=CC=C(O)CO", "tautomer_b": "O=C(O)CC=CC(=O)CO", "delta_h_a_to_b_ev": -0.238, "delta_g_a_to_b_ev": -0.237}
{"tautomer_a": "O=CCC(=O)CC=CC(F)(F)F", "tautomer_b": "O=CCC(=O)C=CCC(F)(F)F", "delta_h_a_to_b_ev": -0.162, "delta_g_a_to_b_ev": -0.164}
{"tautomer_a": "O=CC=C(O)C=CCC(F)(F)F", "tautomer_b": "O=CCC(=O)C=CCC(F)(F)F", "delta_h_a_to_b_ev": 0.244, "delta_g_a_to_b_ev": 0.188}
{"tautomer_a": "OC=CC(O)=CC=CC(F)(F)F", "tautomer_b": "O=CCC(=O)C=CCC(F)(F)F", "delta_h_a_to_b_ev": -0.401, "delta_g_a_to_b_ev": -0.431}
{"tautomer_a": "O=CC=C(O)CC=CC(F)(F)F", "tautomer_b": "O=CCC(=O)C=CCC(F)(F)F", "delta_h_a_to_b_ev": 0.014, "delta_g_a_to_b_ev": -0.038}
{"tautomer_a": "O=C(C=CO)C=CCCc1ccccc1", "tautomer_b": "O=CCC(=O)C=CCCc1ccccc1", "delta_h_a_to_b_ev": 0.103, "delta_g_a_to_b_ev": 0.084}
{"tautomer_a": "OC=CC(O)=CC=CCc1ccccc1", "tautomer_b": "O=CCC(=O)C=CCCc1ccccc1", "delta_h_a_to_b_ev": -0.428, "delta_g_a_to_b_ev": -0.435}
{"tautomer_a": "O=CC=C(O)C=CCCc1ccccc1", "tautomer_b": "O=CCC(=O)C=CCCc1ccccc1", "delta_h_a_to_b_ev": 0.184, "delta_g_a_to_b_ev": 0.141}
{"tautomer_a": "O=CCC(O)=CC=CCc1ccccc1", "tautomer_b": "O=CCC(=O)C=CCCc1ccccc1", "delta_h_a_to_b_ev": -0.320, "delta_g_a_to_b_ev": -0.315}